# Calculated bond dissociation enthalpies (isolated molecules, 298.15 K, ±2 kJ/mol)

## CCCC=CC(=O)CC(N)=O

bond	radicals formed	bond dissociation enthalpy (kJ/mol)
N-H	CCCC=CC(=O)CC([NH])=O + hydrogen atom, [H]	480
C-H	CCCC=[C]C(=O)CC(N)=O + hydrogen atom, [H]	458
C-H	CCC[C]=CC(=O)CC(N)=O + hydrogen atom, [H]	450
C-C	[CH2]CC + [CH]=CC(=O)CC(N)=O	427
C-H	[CH2]CCC=CC(=O)CC(N)=O + hydrogen atom, [H]	425
C-N	CCCC=CC(=O)C[C]=O + amino radical, [NH2]	423
C-H	C[CH]CC=CC(=O)CC(N)=O + hydrogen atom, [H]	415
C-C	[CH]=CCCC + NC(=O)C[C]=O	414
C-H	CCCC=CC(=O)[CH]C(N)=O + hydrogen atom, [H]	381
C-C	methyl radical, [CH3] + [CH2]CC=CC(=O)CC(N)=O	378
C-C	[CH2]C(=O)C=CCCC + N[C]=O	346
C-H	CC[CH]C=CC(=O)CC(N)=O + hydrogen atom, [H]	346
C-C	CCCC=C[C]=O + [CH2]C(N)=O	340
C-C	ethyl radical, [CH2]C + [CH2]C=CC(=O)CC(N)=O	304

## COCC(CC=O)c1ccc([N+](=O)[O-])cc1

bond	radicals formed	bond dissociation enthalpy (kJ/mol)
C-H	COCC(CC=O)c1c[c]c([N+](=O)[O-])cc1 + hydrogen atom, [H]	482
C-H	COCC(CC=O)c1[c]cc([N+](=O)[O-])cc1 + hydrogen atom, [H]	474
C-C	COC[CH]CC=O + O=[N+]([O-])c1cc[c]cc1	431
C-H	[CH2]OCC(CC=O)c1ccc([N+](=O)[O-])cc1 + hydrogen atom, [H]	405
C-H	CO[CH]C(CC=O)c1ccc([N+](=O)[O-])cc1 + hydrogen atom, [H]	397
C-H	COCC([CH]C=O)c1ccc([N+](=O)[O-])cc1 + hydrogen atom, [H]	384
C-H	COC[C](CC=O)c1ccc([N+](=O)[O-])cc1 + hydrogen atom, [H]	375
C-H	COCC(C[C]=O)c1ccc([N+](=O)[O-])cc1 + hydrogen atom, [H]	375
C-O	methoxy radical, C[O] + [CH2]C(CC=O)c1ccc([N+](=O)[O-])cc1	362
C-C	[CH2]C(COC)c1ccc([N+](=O)[O-])cc1 + formyl radical, [CH]=O	351
C-O	methyl radical, [CH3] + [O]CC(CC=O)c1ccc([N+](=O)[O-])cc1	350
C-N	COCC(CC=O)c1cc[c]cc1 + O=[N+][O-]	311
C-C	[CH2]OC + O=CC[CH]c1ccc([N+](=O)[O-])cc1	310
C-C	COC[CH]c1ccc([N+](=O)[O-])cc1 + [CH2]C=O	296

## COC(=O)c1ccnc(CN)c1

bond	radicals formed	bond dissociation enthalpy (kJ/mol)
C-H	COC(=O)c1[c]cnc(CN)c1 + hydrogen atom, [H]	480
C-H	COC(=O)c1[c]c(CN)ncc1 + hydrogen atom, [H]	477
C-H	COC(=O)c1c[c]nc(CN)c1 + hydrogen atom, [H]	450
C-C	CO[C]=O + NCc1c[c]ccn1	442
C-O	methoxy radical, C[O] + NCc1cc([C]=O)ccn1	425
N-H	COC(=O)c1ccnc(C[NH])c1 + hydrogen atom, [H]	419
C-H	[CH2]OC(=O)c1ccnc(CN)c1 + hydrogen atom, [H]	416
C-C	COC(=O)c1c[c]ncc1 + [CH2]N	388
C-O	methyl radical, [CH3] + NCc1cc(C([O])=O)ccn1	371
C-H	COC(=O)c1ccnc([CH]N)c1 + hydrogen atom, [H]	318
C-N	[CH2]c1cc(C(=O)OC)ccn1 + amino radical, [NH2]	314